A relaxed molecule: computed positions (Å); atoms in the order of the SMILES, hydrogens last

25
C10H10F3NO
C 0.605 -3.564 -0.047
C 1.149 -2.172 -0.238
O 2.258 -1.845 0.135
N 0.298 -1.297 -0.857
C 0.626 0.109 -0.940
C -0.082 0.935 0.111
C -1.372 1.437 -0.051
C -1.986 2.132 0.986
C -1.322 2.325 2.192
C -0.038 1.821 2.360
C 0.579 1.132 1.323
C 0.408 0.573 -2.370
F 0.595 1.886 -2.490
F -0.835 0.299 -2.808
F 1.252 -0.036 -3.202
H 0.300 -3.673 0.992
H 1.400 -4.277 -0.243
H -0.246 -3.775 -0.690
H -0.659 -1.570 -0.995
H 1.700 0.170 -0.769
H -1.903 1.301 -0.983
H -2.984 2.525 0.848
H -1.804 2.866 2.993
H 0.487 1.967 3.294
H 1.577 0.732 1.452

Bonds of each atom but hydrogen, with their lengths:
C1: C2 1.507, H16 1.088, H17 1.086, H18 1.087
C2: C1 1.507, O3 1.215, N4 1.369
O3: C2 1.215
N4: C2 1.369, C5 1.446, H19 1.005
C5: N4 1.446, C6 1.513, C12 1.519, H20 1.089
C6: C5 1.513, C7 1.394, C11 1.395
C7: C6 1.394, C8 1.391, H21 1.081
C8: C7 1.391, C9 1.390, H22 1.081
C9: C8 1.390, C10 1.390, H23 1.080
C10: C9 1.390, C11 1.390, H24 1.081
C11: C6 1.395, C10 1.390, H25 1.083
C12: C5 1.519, F13 1.332, F14 1.346, F15 1.332
F13: C12 1.332
F14: C12 1.346
F15: C12 1.332

Double bond: C2=O3
Aromatic bonds: C6:C7, C6:C11, C7:C8, C8:C9, C9:C10, C10:C11

C5 [C@H]: H20, C6, C12 anticlockwise seen from N4

SMILES: CC(=O)N[C@H](c1ccccc1)C(F)(F)F